# Geometry and vibrations (computed, isolated molecules, Å, at the energy minimum)

## NC[C@@H]1[C@@H](F)Cc2ccccc2[C@@H]1OC(F)(F)F, C12H13F4NO

Harmonic vibrations (cm^-1): 32, 58, 60, 100, 103, 130, 160, 184, 199, 204, 216, 272, 290, 316, 378, 394, 431, 447, 462, 493, 522, 538, 587, 617, 627, 646, 651, 711, 739, 768, 792, 838, 857, 871, 884, 913, 938, 975, 995, 1005, 1040, 1056, 1060, 1068, 1102, 1124, 1148, 1153, 1166, 1178, 1186, 1209, 1219, 1232, 1262, 1268, 1297, 1316, 1322, 1343, 1350, 1354, 1386, 1399, 1407, 1417, 1436, 1489, 1494, 1511, 1533, 1630, 1656, 1673, 3019, 3033, 3040, 3076, 3096, 3099, 3117, 3172, 3188, 3197, 3209, 3535, 3615
Zero-point energy: 151.9 kcal/mol
Entropy at 298.15 K (vibrations below 60 cm^-1 counted as 60): 527.4 J/(mol K)
Rotational constants (GHz): 0.497, 0.385, 0.259

31
NC[C@@H]1[C@@H](F)Cc2ccccc2[C@@H]1OC(F)(F)F
C -0.9573 -0.0594 0.6223
H -2.3784 -3.1217 0.8535
F 0.8630 3.1139 -1.2287
C -0.0401 -2.2919 -0.1696
H 2.6782 2.3692 -0.0996
C 1.4363 -0.2805 -0.1202
H 1.7028 -0.6106 0.8887
H -1.8000 1.7407 1.4259
C 0.2373 0.6433 0.0346
H 0.5114 1.5065 0.6396
H -0.4914 -3.0378 -0.8237
H 3.4472 -0.3273 -0.7979
C 0.9929 -1.4873 -0.9248
C -1.9307 0.6745 1.3031
H 0.6222 -1.1720 -1.9010
N 3.1101 1.4931 0.1565
C -1.1092 -1.4397 0.4686
H -4.1058 -1.8119 2.0279
F -1.1992 2.9570 -0.6714
H 4.1060 1.6251 0.0587
H -3.8060 0.6318 2.3385
H 2.4213 0.7460 -1.7340
C 2.6544 0.4125 -0.7181
C -2.2556 -2.0532 0.9769
C -0.2690 2.4242 -1.4730
F 2.0899 -2.3147 -1.1661
C -3.2261 -1.3179 1.6403
F -0.6186 2.6565 -2.7254
H 0.4924 -2.8351 0.6161
O -0.1177 1.1131 -1.3105
C -3.0602 0.0534 1.8127

## NC[C@@H]1[C@H](F)Cc2ccccc2[C@H]1OC(F)(F)F, C12H13F4NO

Harmonic vibrations (cm^-1): 35, 42, 56, 80, 102, 116, 164, 185, 193, 224, 250, 273, 279, 315, 382, 396, 440, 448, 469, 495, 522, 550, 602, 617, 632, 651, 663, 701, 739, 764, 792, 830, 867, 880, 890, 935, 952, 969, 978, 1005, 1038, 1059, 1061, 1072, 1088, 1100, 1135, 1158, 1176, 1177, 1187, 1212, 1235, 1237, 1263, 1268, 1290, 1315, 1334, 1341, 1353, 1357, 1389, 1407, 1415, 1424, 1441, 1494, 1495, 1524, 1533, 1630, 1657, 1662, 3022, 3041, 3058, 3074, 3079, 3098, 3111, 3174, 3181, 3194, 3209, 3507, 3596
Zero-point energy: 152.0 kcal/mol
Entropy at 298.15 K (vibrations below 60 cm^-1 counted as 60): 528.2 J/(mol K)
Rotational constants (GHz): 0.485, 0.366, 0.269

31
NC[C@@H]1[C@H](F)Cc2ccccc2[C@H]1OC(F)(F)F
H 2.7578 -1.5726 2.2395
F 3.0557 1.2640 -1.5956
O 0.8286 1.1527 -1.5893
H -2.2096 -2.7987 -2.5146
C -0.2093 1.7202 1.1274
H -2.3243 1.5395 1.4145
C -3.1015 -1.6884 -0.9021
H -1.3612 0.3741 2.3019
N 2.5809 -0.8192 1.5901
H 3.3468 -0.1649 1.6870
C 0.9970 0.8587 0.8104
H -4.0734 -2.1484 -1.0103
C 1.9399 1.1129 -2.3249
C -0.6043 -0.4864 -0.6131
H 1.3019 0.3478 2.8687
H 1.8630 1.5135 0.6912
C -2.0562 -2.0534 -1.7477
C -0.8172 -1.4524 -1.5993
F 0.0404 2.4639 2.2790
C -2.8950 -0.7310 0.0784
H -0.3616 2.4352 0.3180
H 0.0004 -1.7221 -2.2550
H 1.5312 -0.5830 -0.6763
F 2.0821 -0.0442 -2.9877
H 0.5400 -0.9315 1.9255
F 1.8924 2.0909 -3.2127
C -1.4528 0.8893 1.3425
C -1.6487 -0.1204 0.2385
H -3.7080 -0.4453 0.7334
C 0.7522 0.1602 -0.5187
C 1.3129 -0.1613 1.9012

## NC[C@H]1[C@H](F)Cc2ccccc2[C@@H]1OC(F)(F)F, C12H13F4NO

Harmonic vibrations (cm^-1): 36, 39, 79, 83, 102, 116, 178, 206, 217, 220, 242, 261, 305, 337, 345, 387, 430, 458, 466, 477, 517, 548, 588, 620, 630, 654, 671, 685, 728, 760, 817, 839, 862, 878, 884, 895, 939, 973, 982, 1004, 1032, 1065, 1072, 1080, 1098, 1126, 1144, 1165, 1177, 1181, 1184, 1213, 1224, 1246, 1253, 1265, 1296, 1311, 1316, 1328, 1349, 1354, 1386, 1410, 1413, 1428, 1430, 1491, 1495, 1516, 1532, 1628, 1657, 1663, 3036, 3037, 3053, 3060, 3072, 3095, 3130, 3174, 3190, 3205, 3230, 3522, 3609
Zero-point energy: 152.1 kcal/mol
Entropy at 298.15 K (vibrations below 60 cm^-1 counted as 60): 524.3 J/(mol K)
Rotational constants (GHz): 0.498, 0.395, 0.237

31
NC[C@H]1[C@H](F)Cc2ccccc2[C@@H]1OC(F)(F)F
C 0.4550 1.6714 0.7564
H 0.0545 1.4998 2.8554
H 0.2479 -0.8151 2.0933
H -0.7676 -3.9407 0.5579
C 0.6041 0.8928 -0.3958
C 1.1037 2.9056 0.8350
C -1.6905 -2.1114 0.5072
H 1.5039 0.7820 -2.3412
C 2.0183 2.6061 -1.3618
H -1.3783 1.7338 1.8633
H -2.5885 -2.1486 1.1256
N -0.6444 -3.0261 0.9662
H 0.9886 3.4998 1.7324
H -0.6929 -3.1422 1.9691
H -1.9992 -0.0073 0.2138
F 1.2702 -1.5200 -2.7051
C 1.8774 3.3776 -0.2124
F -0.3350 -2.8253 -2.1613
H 2.6179 2.9611 -2.1876
F -1.5991 -0.5923 2.8309
C -0.6598 -0.2562 1.8555
F -0.5755 -1.4752 -3.8198
C -0.4107 1.2276 1.9081
H 2.3659 4.3385 -0.1360
C -0.0430 -0.4730 -0.5028
H -1.9824 -2.3874 -0.5025
H 0.6984 -1.2579 -0.3423
C -1.1779 -0.6743 0.4926
C -0.0644 -1.5899 -2.6052
O -0.5860 -0.6270 -1.8421
C 1.3897 1.3741 -1.4468

## N[C@@H](C(=O)OCF)c1ccccc1, C9H10FNO2

Harmonic vibrations (cm^-1): 24, 37, 57, 102, 116, 184, 202, 240, 289, 314, 373, 407, 410, 506, 576, 608, 625, 701, 710, 745, 788, 833, 860, 895, 923, 937, 990, 1008, 1019, 1049, 1067, 1089, 1101, 1144, 1174, 1185, 1195, 1202, 1207, 1257, 1284, 1319, 1345, 1376, 1419, 1464, 1491, 1522, 1530, 1634, 1645, 1650, 1821, 3074, 3107, 3174, 3175, 3183, 3188, 3199, 3209, 3504, 3595
Zero-point energy: 114.4 kcal/mol
Entropy at 298.15 K (vibrations below 60 cm^-1 counted as 60): 458.6 J/(mol K)
Rotational constants (GHz): 1.184, 0.553, 0.467

23
N[C@@H](C(=O)OCF)c1ccccc1
H -2.0584 -0.3763 -1.9413
H 2.3138 0.1369 -3.2384
C -0.5480 -1.0909 -0.7913
N -1.8444 -1.2280 -1.4369
H -0.0145 -1.9499 1.7303
H -0.6296 1.7565 3.7873
H -1.1162 2.8648 1.6284
C -0.5456 -0.2812 0.4959
C -0.2629 -0.8967 1.7111
O 0.0592 0.3299 -2.6396
H 3.5607 -0.6193 -2.1585
C -0.2983 -0.1672 2.8963
C 0.3922 -0.4212 -1.7660
H -0.0812 -0.6560 3.8354
F 2.8617 1.1733 -1.6270
C -0.8562 1.0793 0.4748
H -0.1455 -2.0796 -0.5696
O 1.6828 -0.7424 -1.4905
C -0.8848 1.8094 1.6552
H -2.5608 -1.3592 -0.7358
C -0.6082 1.1867 2.8695
C 2.6481 -0.0369 -2.2203
H -1.0639 1.5680 -0.4689